Calculated bond dissociation enthalpies of CS(=O)(=O)COCS (isolated molecules, 298.15 K, ±1.9 kJ/mol)

bond	radicals formed	bond dissociation enthalpy (kJ/mol)
C-S	C[S](=O)=O + [CH2]OCS	284.8
C-S	[CH3] (methyl radical) + O=[S](=O)COCS	299.0
C-S	[CH2]OCS(C)(=O)=O + [SH] (sulfanyl radical)	311.0
C-O	CS(=O)(=O)C[O] + [CH2]S	347.5
C-O	[CH2]S(C)(=O)=O + [O]CS	364.4
S-H	CS(=O)(=O)COC[S] + [H] (hydrogen atom)	364.7
C-H	CS(=O)(=O)CO[CH]S + [H] (hydrogen atom)	400.4
C-H	CS(=O)(=O)[CH]OCS + [H] (hydrogen atom)	408.4
C-H	[CH2]S(=O)(=O)COCS + [H] (hydrogen atom)	438.2